Bond dissociation enthalpies, calculated (gas phase, 298.15 K, ±2 kJ/mol)

CC(=O)Oc1csc(CN)n1

bond: radicals formed, bond dissociation enthalpy (kJ/mol)
- C-O: acetyl radical (C[C]=O) + NCc1nc([O])cs1, 292
- C-N: [CH2]c1nc(OC(C)=O)cs1 + amino radical ([NH2]), 302
- C-H: CC(=O)Oc1csc([CH]N)n1 + hydrogen atom ([H]), 319
- C-C: methyl radical ([CH3]) + NCc1nc(O[C]=O)cs1, 395
- C-C: CC(=O)Oc1cs[c]n1 + [CH2]N, 408
- C-H: [CH2]C(=O)Oc1csc(CN)n1 + hydrogen atom ([H]), 411
- N-H: CC(=O)Oc1csc(C[NH])n1 + hydrogen atom ([H]), 422
- C-O: CC([O])=O + NCc1n[c]cs1, 427
- C-H: CC(=O)Oc1[c]sc(CN)n1 + hydrogen atom ([H]), 496

CC(S)CCF

- C-S: C[CH]CCF + sulfanyl radical ([SH]), 311
- C-C: methyl radical ([CH3]) + FCC[CH]S, 353
- C-C: C[CH]S + [CH2]CF, 354
- S-H: CC([S])CCF + hydrogen atom ([H]), 366
- C-C: [CH2]C(C)S + [CH2]F, 382
- C-H: C[C](S)CCF + hydrogen atom ([H]), 391
- C-H: CC(S)[CH]CF + hydrogen atom ([H]), 414
- C-H: CC(S)C[CH]F + hydrogen atom ([H]), 418
- C-H: [CH2]C(S)CCF + hydrogen atom ([H]), 422
- C-F: [CH2]CC(C)S + fluorine atom ([F]), 474

O=C(CCO)c1cccc(O)c1

- C-C: [CH2]C(=O)c1cccc(O)c1 + [CH2]O, 349
- C-C: O=[C]c1cccc(O)c1 + [CH2]CO, 365
- O-H: [O]c1cccc(C(=O)CCO)c1 + hydrogen atom ([H]), 373
- C-H: O=C([CH]CO)c1cccc(O)c1 + hydrogen atom ([H]), 393
- C-H: O=C(C[CH]O)c1cccc(O)c1 + hydrogen atom ([H]), 398
- C-O: [CH2]CC(=O)c1cccc(O)c1 + hydroxyl radical ([OH]), 403
- C-C: O=[C]CCO + Oc1c[c]ccc1, 417
- O-H: [O]CCC(=O)c1cccc(O)c1 + hydrogen atom ([H]), 450
- C-O: O=C(CCO)c1c[c]ccc1 + hydroxyl radical ([OH]), 469
- C-H: O=C(CCO)c1[c]ccc(O)c1 + hydrogen atom ([H]), 473
- C-H: O=C(CCO)c1c[c]cc(O)c1 + hydrogen atom ([H]), 473
- C-H: O=C(CCO)c1[c]c(O)ccc1 + hydrogen atom ([H]), 474
- C-H: O=C(CCO)c1cc[c]c(O)c1 + hydrogen atom ([H]), 477

CC(C)(C)c1cc(N)nc(CO)c1

- C-C: methyl radical ([CH3]) + C[C](C)c1cc(N)nc(CO)c1, 321
- C-H: CC(C)(C)c1cc(N)nc([CH]O)c1 + hydrogen atom ([H]), 333
- C-O: [CH2]c1cc(C(C)(C)C)cc(N)n1 + hydroxyl radical ([OH]), 353
- N-H: CC(C)(C)c1cc([NH])nc(CO)c1 + hydrogen atom ([H]), 394
- C-C: CC(C)(C)c1c[c]nc(N)c1 + [CH2]O, 410
- C-C: tert-butyl radical (C[C](C)C) + Nc1c[c]cc(CO)n1, 414
- C-H: [CH2]C(C)(C)c1cc(N)nc(CO)c1 + hydrogen atom ([H]), 429
- C-N: CC(C)(C)c1c[c]nc(CO)c1 + amino radical ([NH2]), 443
- O-H: CC(C)(C)c1cc(N)nc(C[O])c1 + hydrogen atom ([H]), 443
- C-H: CC(C)(C)c1[c]c(N)nc(CO)c1 + hydrogen atom ([H]), 472
- C-H: CC(C)(C)c1[c]c(CO)nc(N)c1 + hydrogen atom ([H]), 475

CC(C)(C)N1CCC([N+](=O)[O-])CC1=O

- C-N: CC(C)(C)N1CC[CH]CC1=O + O=[N+][O-], 254
- C-C: methyl radical ([CH3]) + C[C](C)N1CCC([N+](=O)[O-])CC1=O, 345
- C-N: tert-butyl radical (C[C](C)C) + O=C1CC([N+](=O)[O-])CC[N]1, 369
- C-H: CC(C)(C)N1[CH]CC([N+](=O)[O-])CC1=O + hydrogen atom ([H]), 378
- C-H: CC(C)(C)N1CC[C]([N+](=O)[O-])CC1=O + hydrogen atom ([H]), 390
- C-H: CC(C)(C)N1CCC([N+](=O)[O-])[CH]C1=O + hydrogen atom ([H]), 401
- C-H: CC(C)(C)N1C[CH]C([N+](=O)[O-])CC1=O + hydrogen atom ([H]), 419
- C-H: [CH2]C(C)(C)N1CCC([N+](=O)[O-])CC1=O + hydrogen atom ([H]), 425

CN(C)C1CCCC(Cc2ccccc2)C1

- C-N: methyl radical ([CH3]) + C[N]C1CCCC(Cc2ccccc2)C1, 322
- C-C: CN(C)C1C[CH]CCC1 + benzyl radical ([CH2]c1ccccc1), 326
- C-N: C[N]C + [CH]1CCCC(Cc2ccccc2)C1, 326
- C-H: [CH2]N(C)C1CCCC(Cc2ccccc2)C1 + hydrogen atom ([H]), 382
- C-H: CN(C)C1CCCC([CH]c2ccccc2)C1 + hydrogen atom ([H]), 384
- C-H: CN(C)[C]1CCCC(Cc2ccccc2)C1 + hydrogen atom ([H]), 387
- C-H: CN(C)C1CCC[C](Cc2ccccc2)C1 + hydrogen atom ([H]), 408
- C-H: CN(C)C1[CH]CCC(Cc2ccccc2)C1 + hydrogen atom ([H]), 414
- C-H: CN(C)C1CC[CH]C(Cc2ccccc2)C1 + hydrogen atom ([H]), 415
- C-H: CN(C)C1[CH]C(Cc2ccccc2)CCC1 + hydrogen atom ([H]), 415
- C-H: CN(C)C1C[CH]CC(Cc2ccccc2)C1 + hydrogen atom ([H]), 415
- C-C: [CH2]C1CCCC(N(C)C)C1 + phenyl radical ([c]1ccccc1), 436
- C-H: CN(C)C1CCCC(Cc2c[c]ccc2)C1 + hydrogen atom ([H]), 470
- C-H: CN(C)C1CCCC(Cc2[c]cccc2)C1 + hydrogen atom ([H]), 470
- C-H: CN(C)C1CCCC(Cc2cc[c]cc2)C1 + hydrogen atom ([H]), 472